Bond dissociation enthalpies (calculated, isolated molecules, 298.15 K, ±0.5 kcal/mol)

**CC(=O)OCNS(=O)(=O)CO**

| bond | radicals formed | bond dissociation enthalpy (kcal/mol) |
| --- | --- | --- |
| C-C | [CH3] + O=[C]OCNS(=O)(=O)CO | 96.6 |
| C-O | C[C]=O + [O]CNS(=O)(=O)CO | 102.9 |
| C-O | CC([O])=O + [CH2]NS(=O)(=O)CO | 89.6 |
| C-N | [CH2]OC(C)=O + [NH]S(=O)(=O)CO | 95.5 |
| N-S | CC(=O)OC[NH] + O=[S](=O)CO | 78.5 |
| C-S | CC(=O)OCN[S](=O)=O + [CH2]O | 73.0 |
| C-O | [CH2]S(=O)(=O)NCOC(C)=O + [OH] | 97.3 |
| C-H | [CH2]C(=O)OCNS(=O)(=O)CO + [H] | 99.1 |
| C-H | CC(=O)O[CH]NS(=O)(=O)CO + [H] | 100.8 |
| N-H | CC(=O)OC[N]S(=O)(=O)CO + [H] | 111.4 |
| C-H | CC(=O)OCNS(=O)(=O)[CH]O + [H] | 97.8 |
| O-H | CC(=O)OCNS(=O)(=O)C[O] + [H] | 109.3 |

**O=C(NCF)OC[N+](=O)[O-]**

| bond | radicals formed | bond dissociation enthalpy (kcal/mol) |
| --- | --- | --- |
| C-N | O=[C]OC[N+](=O)[O-] + [NH]CF | 105.2 |
| C-N | [NH]C(=O)OC[N+](=O)[O-] + [CH2]F | 103.2 |
| C-F | [CH2]NC(=O)OC[N+](=O)[O-] + [F] | 110.1 |
| C-O | O=[C]NCF + [O]C[N+](=O)[O-] | 99.9 |
| C-O | [O]C(=O)NCF + [CH2][N+](=O)[O-] | 88.9 |
| N-H | O=C([N]CF)OC[N+](=O)[O-] + [H] | 111.6 |
| C-H | O=C(N[CH]F)OC[N+](=O)[O-] + [H] | 100.3 |
| C-H | O=C(NCF)O[CH][N+](=O)[O-] + [H] | 98.1 |
| C-N | [CH2]OC(=O)NCF + O=[N+][O-] | 59.1 |

**COP(=O)(C=CO)OC**

| bond | radicals formed | bond dissociation enthalpy (kcal/mol) |
| --- | --- | --- |
| C-O | [CH3] + COP([O])(=O)C=CO | 93.4 |
| O-P | C[O] + CO[P](=O)C=CO | 110.7 |
| C-P | CO[P](=O)OC + [CH]=CO | 113.0 |
| C-O | [CH]=CP(=O)(OC)OC + [OH] | 118.8 |
| C-H | [CH2]OP(=O)(C=CO)OC + [H] | 99.6 |
| C-H | COP(=O)([C]=CO)OC + [H] | 113.8 |
| C-H | COP(=O)(C=[C]O)OC + [H] | 108.1 |
| O-H | COP(=O)(C=C[O])OC + [H] | 96.9 |

**CC(=O)OCC(=N)c1ccco1**

| bond | radicals formed | bond dissociation enthalpy (kcal/mol) |
| --- | --- | --- |
| C-C | [CH3] + N=C(CO[C]=O)c1ccco1 | 95.2 |
| C-O | C[C]=O + N=C(C[O])c1ccco1 | 99.0 |
| C-O | CC([O])=O + [CH2]C(=N)c1ccco1 | 78.6 |
| C-C | [CH2]OC(C)=O + N=[C]c1ccco1 | 88.3 |
| C-C | CC(=O)OC[C]=N + [c]1ccco1 | 112.6 |
| C-H | [CH2]C(=O)OCC(=N)c1ccco1 + [H] | 98.6 |
| C-H | CC(=O)O[CH]C(=N)c1ccco1 + [H] | 88.1 |
| N-H | CC(=O)OCC(=[N])c1ccco1 + [H] | 94.8 |
| C-H | CC(=O)OCC(=N)c1[c]cco1 + [H] | 120.7 |
| C-H | CC(=O)OCC(=N)c1c[c]co1 + [H] | 120.1 |
| C-H | CC(=O)OCC(=N)c1cc[c]o1 + [H] | 119.8 |

**C1CC2NCSC2O1**

| bond | radicals formed | bond dissociation enthalpy (kcal/mol) |
| --- | --- | --- |
| C-H | [CH]1CC2NCSC2O1 + [H] | 94.9 |
| C-H | [CH]1COC2SCNC12 + [H] | 98.8 |
| C-H | C1C[C]2NCSC2O1 + [H] | 96.6 |
| N-H | C1CC2[N]CSC2O1 + [H] | 95.5 |
| C-H | [CH]1NC2CCOC2S1 + [H] | 91.7 |
| C-H | C1CC2NCS[C]2O1 + [H] | 95.6 |

**N#CC(Cc1ccccc1)C1CCC1**

| bond | radicals formed | bond dissociation enthalpy (kcal/mol) |
| --- | --- | --- |
| C-C | [C]#N + [CH](Cc1ccccc1)C1CCC1 | 120.2 |
| C-C | N#C[CH]C1CCC1 + [CH2]c1ccccc1 | 69.7 |
| C-C | [CH2]C(C#N)C1CCC1 + [c]1ccccc1 | 104.7 |
| C-C | N#C[CH]Cc1ccccc1 + [CH]1CCC1 | 84.7 |
| C-H | N#C[C](Cc1ccccc1)C1CCC1 + [H] | 89.7 |
| C-H | N#CC([CH]c1ccccc1)C1CCC1 + [H] | 91.1 |
| C-H | N#CC(Cc1[c]cccc1)C1CCC1 + [H] | 112.7 |
| C-H | N#CC(Cc1c[c]ccc1)C1CCC1 + [H] | 112.7 |
| C-H | N#CC(Cc1cc[c]cc1)C1CCC1 + [H] | 113.0 |
| C-H | N#CC(Cc1ccccc1)[C]1CCC1 + [H] | 100.0 |
| C-H | N#CC(Cc1ccccc1)C1[CH]CC1 + [H] | 100.7 |
| C-H | N#CC(Cc1ccccc1)C1C[CH]C1 + [H] | 100.5 |

**CC(=O)CCC(N)(C#N)C=O**

| bond | radicals formed | bond dissociation enthalpy (kcal/mol) |
| --- | --- | --- |
| C-C | [CH3] + N#CC(N)(C=O)CC[C]=O | 86.7 |
| C-C | C[C]=O + [CH2]CC(N)(C#N)C=O | 85.7 |
| C-C | [CH2]C(C)=O + [CH2]C(N)(C#N)C=O | 87.0 |
| C-C | [CH2]CC(C)=O + N#C[C](N)C=O | 62.1 |
| C-N | CC(=O)CC[C](C#N)C=O + [NH2] | 71.2 |
| C-C | CC(=O)CC[C](N)C=O + [C]#N | 88.6 |
| C-C | CC(=O)CC[C](N)C#N + [CH]=O | 62.6 |
| C-H | [CH2]C(=O)CCC(N)(C#N)C=O + [H] | 96.6 |
| C-H | CC(=O)[CH]CC(N)(C#N)C=O + [H] | 93.1 |
| C-H | CC(=O)C[CH]C(N)(C#N)C=O + [H] | 100.1 |
| N-H | CC(=O)CCC([NH])(C#N)C=O + [H] | 103.8 |
| C-H | CC(=O)CCC(N)([C]=O)C#N + [H] | 90.3 |

**N#Cc1ccon1**

| bond | radicals formed | bond dissociation enthalpy (kcal/mol) |
| --- | --- | --- |
| C-C | [C]#N + [c]1ccon1 | 132.9 |
| C-H | N#Cc1[c]con1 + [H] | 123.1 |
| C-H | N#Cc1c[c]on1 + [H] | 119.9 |